Tautomers (calculated, gas phase, 298.15 K, ±0.016 eV)

| tautomer A | tautomer B | ΔH (A to B) (eV) | ΔG (A to B) (eV) | B at equilibrium (%) |
| --- | --- | --- | --- | --- |
| CC(C)(Br)CC(=N)O | CC(C)(Br)CC(N)=O | -0.534 | -0.541 | >99 |
| CC(C)(Br)C=C(N)O | CC(C)(Br)CC(N)=O | -0.906 | -0.916 | >99 |
| CC(C)(Br)C=CO | CC(C)(Br)CC=O | -0.318 | -0.329 | >99 |